Calculated enthalpies of isomers (gas phase, 298.15 K)

**C11H15NO2 (±1 kJ/mol)**

| isomer | ΔH relative to the lowest isomer listed (kJ/mol) |
| --- | --- |
| C=C(C)[C@H]1C(=O)NC(=O)[C@@H]1C1CCC1 | 0 |
| C=C(C)[C@H]1C(=O)NC(=O)[C@H]1C1CCC1 | 7 |

**C5H10N2 (±0.7 kJ/mol)**

| isomer | ΔH relative to the lowest isomer listed (kJ/mol) |
| --- | --- |
| C=C/C=N/N(C)C | 0 |
| C=C/C=N\N(C)C | 19 |

**C9H9N3O (±1 kJ/mol)**

| isomer | ΔH relative to the lowest isomer listed (kJ/mol) |
| --- | --- |
| N#Cc1ccc(C/C(N)=N/O)cc1 | 0 |
| N#Cc1ccc(C/C(N)=N\O)cc1 | 18 |

**C6H7BrO (±0.8 kJ/mol)**

| isomer | ΔH relative to the lowest isomer listed (kJ/mol) |
| --- | --- |
| Br/C=C\C=C\[C@H]1CO1 | 0 |
| Br/C=C/C=C/[C@H]1CO1 | 2 |
| Br/C=C\C=C/[C@H]1CO1 | 7 |
| Br/C=C/C=C\[C@H]1CO1 | 9 |

**C13H16O2 (±1 kJ/mol)**

| isomer | ΔH relative to the lowest isomer listed (kJ/mol) |
| --- | --- |
| C=CC/C=C/CO[C@H](C=C)c1ccco1 | 0 |
| C=CC/C=C\CO[C@H](C=C)c1ccco1 | 5 |

**C11H11NO4 (±3 kJ/mol)**

| isomer | ΔH relative to the lowest isomer listed (kJ/mol) |
| --- | --- |
| COC(=O)[C@H]1COC(=O)[C@@H]1c1ccncc1 | 0 |
| COC(=O)[C@H]1C(=O)OC[C@@H]1c1ccncc1 | 3 |
| C[C@H]1C(=O)OC[C@@H]1c1ccc([N+](=O)[O-])cc1 | 237 |
| C[C@H]1COC(=O)[C@@H]1c1ccc([N+](=O)[O-])cc1 | 238 |
| C=C[C@H](OC(C)=O)c1ccc([N+](=O)[O-])cc1 | 301 |
| C=CCOC(=O)Cc1ccc([N+](=O)[O-])cc1 | 315 |